Conformers, calculated (gas phase, atoms numbered as in the SMILES, hydrogens last, ±0.1 kcal/mol)

CS[C@@H](C)O[C@H]1CCc2nonc21

conformer,shape,ΔE (kcal/mol)
1,C1-S2-C3-C4 173°; S2-C3-O5-C6 149°; C3-O5-C6-C7 177°,0.00
2,C1-S2-C3-C4 172°; S2-C3-O5-C6 -67°; C3-O5-C6-C7 152°,0.18
3,C1-S2-C3-C4 -64°; S2-C3-O5-C6 67°; C3-O5-C6-C7 86°,0.21
4,C1-S2-C3-C4 -63°; S2-C3-O5-C6 66°; C3-O5-C6-C7 84°,0.74
5,C1-S2-C3-C4 174°; S2-C3-O5-C6 152°; C3-O5-C6-C7 173°,1.12

CS[C@@H](C)O[C@H]1O[C@@H]1CO

conformer,shape,ΔE (kcal/mol)
1,C1-S2-C3-C4 -58°; S2-C3-O5-C6 69°; C3-O5-C6-O7 79°; O7-C8-C9-O10 -40°; C8-C9-O10-H22 50°,0.00
2,C1-S2-C3-C4 -57°; S2-C3-O5-C6 70°; C3-O5-C6-O7 78°; O7-C8-C9-O10 71°; C8-C9-O10-H22 -57°,0.82
3,C1-S2-C3-C4 174°; S2-C3-O5-C6 154°; C3-O5-C6-O7 87°; O7-C8-C9-O10 -41°; C8-C9-O10-H22 53°,1.39
4,C1-S2-C3-C4 86°; S2-C3-O5-C6 74°; C3-O5-C6-O7 78°; O7-C8-C9-O10 -40°; C8-C9-O10-H22 49°,1.97
5,C1-S2-C3-C4 -58°; S2-C3-O5-C6 68°; C3-O5-C6-O7 -174°; O7-C8-C9-O10 -40°; C8-C9-O10-H22 53°,2.08

CS[C@@H](C)O[C@H]1O[C@H]1CO

conformer,shape,ΔE (kcal/mol)
1,C1-S2-C3-C4 -57°; S2-C3-O5-C6 71°; C3-O5-C6-O7 79°; O7-C8-C9-O10 -72°; C8-C9-O10-H22 60°,0.00
2,C1-S2-C3-C4 -54°; S2-C3-O5-C6 79°; C3-O5-C6-O7 180°; O7-C8-C9-O10 166°; C8-C9-O10-H22 -59°,0.04
3,C1-S2-C3-C4 176°; S2-C3-O5-C6 -49°; C3-O5-C6-O7 106°; O7-C8-C9-O10 -72°; C8-C9-O10-H22 60°,1.10
4,C1-S2-C3-C4 173°; S2-C3-O5-C6 151°; C3-O5-C6-O7 83°; O7-C8-C9-O10 138°; C8-C9-O10-H22 -68°,1.41

CS[C@@H](C)[Si@@](CN(C)C)(C[P@@](C)CC(N)=O)c1cncnc1

conformer,shape,ΔE (kcal/mol)
1,C1-S2-C3-C4 136°; S2-C3-Si5-C6 -179°; C3-Si5-C6-N7 -66°; Si5-C6-N7-C8 83°; C3-Si5-C10-P11 -163°,0.00
2,C1-S2-C3-C4 -47°; S2-C3-Si5-C6 -64°; C3-Si5-C6-N7 -39°; Si5-C6-N7-C8 168°; C3-Si5-C10-P11 -156°,1.24
3,C1-S2-C3-C4 65°; S2-C3-Si5-C6 51°; C3-Si5-C6-N7 156°; Si5-C6-N7-C8 73°; C3-Si5-C10-P11 -59°,1.30
4,C1-S2-C3-C4 73°; S2-C3-Si5-C6 -164°; C3-Si5-C6-N7 -46°; Si5-C6-N7-C8 168°; C3-Si5-C10-P11 -171°,1.30
5,C1-S2-C3-C4 75°; S2-C3-Si5-C6 -166°; C3-Si5-C6-N7 -45°; Si5-C6-N7-C8 167°; C3-Si5-C10-P11 -170°,3.62